## Isomers of C8H10ClNO3S2 (computed, gas phase, 298.15 K, ±0.2 kcal/mol)

{"isomer": "CS[C@@H]1SO[C@H](COc2ncco2)[C@H]1Cl", "relative_enthalpy_kcal_per_mol": 0.0}
{"isomer": "CS[C@@H]1SO[C@@H](COc2ncco2)[C@H]1Cl", "relative_enthalpy_kcal_per_mol": 0.4}
{"isomer": "CS[C@@H]1SO[C@@H](COc2ncco2)[C@@H]1Cl", "relative_enthalpy_kcal_per_mol": 1.8}
{"isomer": "CS[C@@H]1SO[C@H](COc2ncco2)[C@@H]1Cl", "relative_enthalpy_kcal_per_mol": 3.2}